## Reaction enthalpies from bond strengths (calculated, isolated molecules, 298.15 K, bond dissociation enthalpies in kJ/mol, machine-learned potential, ±2 kJ/mol)

C=Cc1cccc2ccc(Br)cc12 + ammonia (N) -> Nc1cccc2ccc(Br)cc12 + ethylene (C=C): ΔH 31.9 kJ/mol
  broken: C-C in C=Cc1cccc2ccc(Br)cc12 481.9, N-H in ammonia (N) 448.6
  formed: C-N in Nc1cccc2ccc(Br)cc12 436.5, C-H in ethylene (C=C) 462.1

C=Cc1cccc2ccc(CO)cc12 + hydrogen chloride (Cl) -> C=Cc1cccc2ccc(C(O)Cl)cc12 + hydrogen ([H][H]): ΔH 47.3 kJ/mol
  broken: C-H in C=Cc1cccc2ccc(CO)cc12 344.0, Cl-H in hydrogen chloride (Cl) 431.1
  formed: C-Cl in C=Cc1cccc2ccc(C(O)Cl)cc12 292.4, H-H in hydrogen ([H][H]) 435.4